**Calculated effects of one substituent (isolated molecules, 298.15 K, ±2 kJ/mol)**

Bond dissociation enthalpy

substituent: molecule, product, bond dissociation enthalpy (kJ/mol)
- amino: CSCCc1cccc(N)c1, CSCCc1[c]c(N)ccc1 + [H], 473.4
- nitro: CSCCc1cccc([N+](=O)[O-])c1, CSCCc1[c]c([N+](=O)[O-])ccc1 + [H], 482.1
- carboxy: CSCCc1cccc(C(=O)O)c1, CSCCc1[c]c(C(=O)O)ccc1 + [H], 475.4
- chloro: CSCCc1cccc(Cl)c1, CSCCc1[c]c(Cl)ccc1 + [H], 477.7
- hydroxy: CSCCc1cccc(O)c1, CSCCc1[c]c(O)ccc1 + [H], 475.2
- acetyl: CSCCc1cccc(C(C)=O)c1, CSCCc1[c]c(C(C)=O)ccc1 + [H], 469.0
- methyl: CSCCc1cccc(C)c1, CSCCc1[c]c(C)ccc1 + [H], 469.8
- trifluoromethyl: CSCCc1cccc(C(F)(F)F)c1, CSCCc1[c]c(C(F)(F)F)ccc1 + [H], 476.1
- acetamido: CSCCc1cccc(NC(C)=O)c1, CSCCc1[c]c(NC(C)=O)ccc1 + [H], 473.8
- cyano: CSCCc1cccc(C#N)c1, CSCCc1[c]c(C#N)ccc1 + [H], 477.9
- phenyl: CSCCc1cccc(-c2ccccc2)c1, CSCCc1[c]c(-c2ccccc2)ccc1 + [H], 471.0
- cyclopropyl: CSCCc1cccc(C2CC2)c1, CSCCc1[c]c(C2CC2)ccc1 + [H], 469.8
- isopropyl: CSCCc1cccc(C(C)C)c1, CSCCc1[c]c(C(C)C)ccc1 + [H], 469.6
- benzyl: CSCCc1cccc(Cc2ccccc2)c1, CSCCc1[c]c(Cc2ccccc2)ccc1 + [H], 471.3
- dimethylamino: CSCCc1cccc(N(C)C)c1, CSCCc1[c]c(N(C)C)ccc1 + [H], 465.9
- methylthio: CSCCc1cccc(SC)c1, CSCCc1[c]c(SC)ccc1 + [H], 469.7
- fluoro: CSCCc1cccc(F)c1, CSCCc1[c]c(F)ccc1 + [H], 481.0
- methylsulfonyl: CSCCc1cccc(S(C)(=O)=O)c1, CSCCc1[c]c(S(C)(=O)=O)ccc1 + [H], 470.5
- bromo: CSCCc1cccc(Br)c1, CSCCc1[c]c(Br)ccc1 + [H], 475.7
- acetoxy: CSCCc1cccc(OC(C)=O)c1, CSCCc1[c]c(OC(C)=O)ccc1 + [H], 475.6

substituent: molecule, product, bond dissociation enthalpy (kJ/mol)
- bromo: CCNCBr, CCN[CH]Br + [H], 408.5
- methylsulfonyl: CCNCS(C)(=O)=O, CCN[CH]S(C)(=O)=O + [H], 368.6
- hydroxymethyl: CCNCCO, CCN[CH]CO + [H], 383.7
- trifluoromethyl: CCNCC(F)(F)F, CCN[CH]C(F)(F)F + [H], 380.8
- carboxy: CCNCC(=O)O, CCN[CH]C(=O)O + [H], 329.9
- amino: CCNCN, CCN[CH]N + [H], 382.7
- methoxycarbonyl: CCNCC(=O)OC, CCN[CH]C(=O)OC + [H], 333.3
- fluoro: CCNCF, CCN[CH]F + [H], 414.6
- vinyl: C=CCNCC, C=C[CH]NCC + [H], 323.9
- methylthio: CCNCSC, CCN[CH]SC + [H], 373.8
- phenyl: CCNCc1ccccc1, CCN[CH]c1ccccc1 + [H], 336.4
- methoxy: CCNCOC, CCN[CH]OC + [H], 394.1
- ethyl: CCCNCC, CC[CH]NCC + [H], 388.3
- acetoxy: CCNCOC(C)=O, CCN[CH]OC(C)=O + [H], 409.5
- tert-butyl: CCNCC(C)(C)C, CCN[CH]C(C)(C)C + [H], 386.2
- benzyl: CCNCCc1ccccc1, CCN[CH]Cc1ccccc1 + [H], 380.4
- hydroxy: CCNCO, CCN[CH]O + [H], 394.5
- isopropyl: CCNCC(C)C, CCN[CH]C(C)C + [H], 384.9
- nitro: CCNC[N+](=O)[O-], CCN[CH][N+](=O)[O-] + [H], 350.9
- aminomethyl: CCNCCN, CCN[CH]CN + [H], 379.2

Proton affinity

substituent: molecule, product, proton affinity (kJ/mol)
- fluoro: O=C(NCC(F)(F)F)OCF, [OH+]=C(NCC(F)(F)F)OCF, 809.7
- acetyl: CC(=O)COC(=O)NCC(F)(F)F, CC(=O)COC(=[OH+])NCC(F)(F)F, 867.1
- H: COC(=O)NCC(F)(F)F, COC(=[OH+])NCC(F)(F)F, 830.3
- methoxycarbonyl: COC(=O)COC(=O)NCC(F)(F)F, COC(=O)COC(=[OH+])NCC(F)(F)F, 870.9
- benzyl: O=C(NCC(F)(F)F)OCCc1ccccc1, [OH+]=C(NCC(F)(F)F)OCCc1ccccc1, 873.3
- trifluoromethyl: O=C(NCC(F)(F)F)OCC(F)(F)F, [OH+]=C(NCC(F)(F)F)OCC(F)(F)F, 801.6
- hydroxy: O=C(NCC(F)(F)F)OCO, OCOC(=[OH+])NCC(F)(F)F, 834.7
- hydroxymethyl: O=C(NCC(F)(F)F)OCCO, OCCOC(=[OH+])NCC(F)(F)F, 884.0
- tert-butyl: CC(C)(C)COC(=O)NCC(F)(F)F, CC(C)(C)COC(=[OH+])NCC(F)(F)F, 850.4
- methyl: CCOC(=O)NCC(F)(F)F, CCOC(=[OH+])NCC(F)(F)F, 842.2
- ethynyl: C#CCOC(=O)NCC(F)(F)F, C#CCOC(=[OH+])NCC(F)(F)F, 838.7
- nitro: O=C(NCC(F)(F)F)OC[N+](=O)[O-], O=[N+]([O-])COC(=[OH+])NCC(F)(F)F, 799.9
- phenyl: O=C(NCC(F)(F)F)OCc1ccccc1, [OH+]=C(NCC(F)(F)F)OCc1ccccc1, 863.6
- chloro: O=C(NCC(F)(F)F)OCCl, [OH+]=C(NCC(F)(F)F)OCCl, 813.5
- formyl: O=CCOC(=O)NCC(F)(F)F, O=CCOC(=[OH+])NCC(F)(F)F, 844.0
- methylthio: CSCOC(=O)NCC(F)(F)F, CSCOC(=[OH+])NCC(F)(F)F, 857.2
- bromo: O=C(NCC(F)(F)F)OCBr, [OH+]=C(NCC(F)(F)F)OCBr, 823.0
- cyano: N#CCOC(=O)NCC(F)(F)F, N#CCOC(=[OH+])NCC(F)(F)F, 790.2
- ethyl: CCCOC(=O)NCC(F)(F)F, CCCOC(=[OH+])NCC(F)(F)F, 845.6
- vinyl: C=CCOC(=O)NCC(F)(F)F, C=CCOC(=[OH+])NCC(F)(F)F, 850.8